# Proton affinities, calculated (gas phase, 298.15 K, from a machine-learned potential, ±1.9 kJ/mol)

## C=C(C=CS)CC#N

| ion formed | atom | proton affinity (kJ/mol) |
| --- | --- | --- |
| C=C(C=CS)CC#[NH+] | N | 796.8 |
| C=C(C=C[SH2+])CC#N | S | 778.3 |

## C=C(C=CS)CCl

| ion formed | atom | proton affinity (kJ/mol) |
| --- | --- | --- |
| C=C(C=C[SH2+])CCl | S | 782.7 |

## C=C(C=CSC)CF

| ion formed | atom | proton affinity (kJ/mol) |
| --- | --- | --- |
| C=C(C=C[SH+]C)CF | S | 839.3 |

## C=C(O)C=CCC#N

| ion formed | atom | proton affinity (kJ/mol) |
| --- | --- | --- |
| C=C(O)C=CCC#[NH+] | N | 809.6 |
| C=C([OH2+])C=CCC#N | O | 767.2 |

## C=C(O)C=COC

| ion formed | atom | proton affinity (kJ/mol) |
| --- | --- | --- |
| C=C([OH2+])C=COC | O | 811.1 |
| C=C(O)C=C[OH+]C | O | 773.7 |